# Calculated enthalpies of isomers (gas phase, 298.15 K)

## C9H14F2O2 (±0.02 eV)

{"isomer": "O=C(O)C[C@H]1CC[C@H](C(F)F)CC1", "relative_enthalpy_ev": 0.000}
{"isomer": "COC(=O)[C@@]1(F)CCCC[C@H](F)C1", "relative_enthalpy_ev": 0.965}
{"isomer": "C=C(C)C[C@@H](C)OC(=O)CC(F)F", "relative_enthalpy_ev": 1.060}
{"isomer": "CC(C)(C)CC(=O)/C=C(\\O)C(F)F", "relative_enthalpy_ev": 1.119}
{"isomer": "O=C(CC1CCC1)C[C@@H](O)C(F)F", "relative_enthalpy_ev": 1.861}
{"isomer": "C=C[C@@H](CCO)OC/C=C/C(F)F", "relative_enthalpy_ev": 2.908}

## C11H11NO4 (±0.011 eV)

{"isomer": "C[C@@H]1COC(=O)[C@H]1c1ccc([N+](=O)[O-])cc1", "relative_enthalpy_ev": 0.000}
{"isomer": "C[C@@H]1COC(=O)[C@@H]1c1ccc([N+](=O)[O-])cc1", "relative_enthalpy_ev": 0.046}

## C15H24O4 (±0.04 eV)

{"isomer": "COC(=O)[C@@H]1C[C@@]2(OC)CCCC[C@@H]2C[C@@H]1C(C)=O", "relative_enthalpy_ev": 0.000}
{"isomer": "C=C[C@@]1(C(=O)OC)CC[C@H]2CCCCO[C@@H]2COC1", "relative_enthalpy_ev": 1.974}
{"isomer": "C#C[C@@H](COC1CCCCC1)CO[C@@H]1CCO[C@H]1O", "relative_enthalpy_ev": 2.951}

## C8H11NO2 (±0.009 eV)

{"isomer": "C#CC[C@@H]1C(=O)N[C@H]1COC", "relative_enthalpy_ev": 0.000}
{"isomer": "C#CC[C@@H]1C(=O)N[C@@H]1COC", "relative_enthalpy_ev": 0.049}

## C11H12 (±0.009 eV)

{"isomer": "C#CC/C(=C\\C#CC)C1CC1", "relative_enthalpy_ev": 0.000}
{"isomer": "C#CC/C(=C/C#CC)C1CC1", "relative_enthalpy_ev": 0.057}

## C6H13NO (±0.008 eV)

{"isomer": "CC/C(O)=C/N(C)C", "relative_enthalpy_ev": 0.000}
{"isomer": "CC/C(O)=C\\N(C)C", "relative_enthalpy_ev": 0.224}